Calculated heats of reaction (isolated molecules, 298.15 K, machine-learned potential, ±0.6 kcal/mol)

{"reaction": "CCOc1nnco1 + chlorine, ClCl -> ClCCOc1nnco1 + hydrogen chloride, Cl", "delta_h_kcal_per_mol": -26.1}
{"reaction": "CCOc1nncs1 + nitric acid, O[N+](=O)[O-] -> CCOc1nnc([N+](=O)[O-])s1 + water, O", "delta_h_kcal_per_mol": -21.5}
{"reaction": "CCOc1nnn[nH]1 + chlorine, ClCl -> ClCCOc1nnn[nH]1 + hydrogen chloride, Cl", "delta_h_kcal_per_mol": -26.4}
{"reaction": "CCOc1nnns1 + chlorine, ClCl -> CC(Cl)Oc1nnns1 + hydrogen chloride, Cl", "delta_h_kcal_per_mol": -29.3}
{"reaction": "CCOc1nnsn1 + chlorine, ClCl -> ClCCOc1nnsn1 + hydrogen chloride, Cl", "delta_h_kcal_per_mol": -25.8}
{"reaction": "CCOc1nonc1O + methane, C -> ethane, CC + COc1nonc1O", "delta_h_kcal_per_mol": 6.1}